## Fish of single atoms of H, Na and O, Na5H5O5, computed

Start (Å):
O (4.81, 0.03, 0.05); H (3.33, 0.80, 0.06); Na (1.66, 1.51, 0.03); O (0.21, 2.38, -0.01); H (-1.00, 1.47, -0.06); Na (-2.32, 0.31, -0.02); O (-3.48, -0.86, 0.02); H (-4.85, -1.72, -0.04); Na (-4.72, 0.00, -0.07); O (-4.62, 1.68, 0.09); H (-3.53, 0.80, -0.00); Na (-1.09, -1.52, 0.08); O (0.22, -2.24, -0.02); H (1.77, -1.29, -0.02); Na (3.32, -0.80, -0.09)

Relaxed: Na5H5O5
Energy released: 39.2 eV, ±2%